Calculated enthalpies of homolysis (gas phase, 298.15 K, some bonds left out, ±0.5 kcal/mol)

NC(=O)c1cccc(C(=O)O)n1

| bond | radicals formed | enthalpy of homolysis (kcal/mol) |
| --- | --- | --- |
| C-N | amino radical ([NH2]) + O=[C]c1cccc(C(=O)O)n1 | 103.8 |
| C-C | N[C]=O + O=C(O)c1ccc[c]n1 | 99.2 |
| C-C | NC(=O)c1ccc[c]n1 + O=[C]O | 100.9 |
| C-O | NC(=O)c1cccc([C]=O)n1 + hydroxyl radical ([OH]) | 110.6 |
| N-H | [NH]C(=O)c1cccc(C(=O)O)n1 + hydrogen atom ([H]) | 115.4 |
| C-H | NC(=O)c1[c]ccc(C(=O)O)n1 + hydrogen atom ([H]) | 116.5 |
| C-H | NC(=O)c1c[c]cc(C(=O)O)n1 + hydrogen atom ([H]) | 113.1 |
| C-H | NC(=O)c1cc[c]c(C(=O)O)n1 + hydrogen atom ([H]) | 116.1 |
| O-H | NC(=O)c1cccc(C([O])=O)n1 + hydrogen atom ([H]) | 110.7 |

NC(=O)c1cccc(C(N)=O)n1

| bond | radicals formed | enthalpy of homolysis (kcal/mol) |
| --- | --- | --- |
| C-N | amino radical ([NH2]) + NC(=O)c1cccc([C]=O)n1 | 103.5 |
| C-C | N[C]=O + NC(=O)c1ccc[c]n1 | 99.0 |
| N-H | [NH]C(=O)c1cccc(C(N)=O)n1 + hydrogen atom ([H]) | 115.4 |
| C-H | NC(=O)c1[c]ccc(C(N)=O)n1 + hydrogen atom ([H]) | 116.1 |
| C-H | NC(=O)c1c[c]cc(C(N)=O)n1 + hydrogen atom ([H]) | 112.7 |

NC(=O)c1cccc(C=O)n1

| bond | radicals formed | enthalpy of homolysis (kcal/mol) |
| --- | --- | --- |
| C-N | amino radical ([NH2]) + O=[C]c1cccc(C=O)n1 | 105.2 |
| C-C | N[C]=O + O=Cc1ccc[c]n1 | 100.1 |
| C-C | NC(=O)c1ccc[c]n1 + formyl radical ([CH]=O) | 94.1 |
| C-H | NC(=O)c1[c]ccc(C=O)n1 + hydrogen atom ([H]) | 116.0 |
| C-H | NC(=O)c1c[c]cc(C=O)n1 + hydrogen atom ([H]) | 112.7 |
| C-H | NC(=O)c1cc[c]c(C=O)n1 + hydrogen atom ([H]) | 115.7 |
| C-H | NC(=O)c1cccc([C]=O)n1 + hydrogen atom ([H]) | 93.1 |

NC(=O)c1cccc(Cc2ccccc2)n1

| bond | radicals formed | enthalpy of homolysis (kcal/mol) |
| --- | --- | --- |
| C-N | amino radical ([NH2]) + O=[C]c1cccc(Cc2ccccc2)n1 | 104.8 |
| C-C | N[C]=O + [c]1cccc(Cc2ccccc2)n1 | 100.1 |
| C-C | NC(=O)c1ccc[c]n1 + benzyl radical ([CH2]c1ccccc1) | 88.3 |
| C-C | [CH2]c1cccc(C(N)=O)n1 + phenyl radical ([c]1ccccc1) | 92.1 |
| N-H | [NH]C(=O)c1cccc(Cc2ccccc2)n1 + hydrogen atom ([H]) | 116.2 |
| C-H | NC(=O)c1[c]ccc(Cc2ccccc2)n1 + hydrogen atom ([H]) | 115.9 |
| C-H | NC(=O)c1c[c]cc(Cc2ccccc2)n1 + hydrogen atom ([H]) | 112.1 |
| C-H | NC(=O)c1cc[c]c(Cc2ccccc2)n1 + hydrogen atom ([H]) | 113.7 |
| C-H | NC(=O)c1cccc([CH]c2ccccc2)n1 + hydrogen atom ([H]) | 82.8 |
| C-H | NC(=O)c1cccc(Cc2[c]cccc2)n1 + hydrogen atom ([H]) | 112.8 |
| C-H | NC(=O)c1cccc(Cc2c[c]ccc2)n1 + hydrogen atom ([H]) | 112.7 |
| C-H | NC(=O)c1cccc(Cc2cc[c]cc2)n1 + hydrogen atom ([H]) | 113.0 |

NC(=O)c1cccc(F)n1

| bond | radicals formed | enthalpy of homolysis (kcal/mol) |
| --- | --- | --- |
| C-N | amino radical ([NH2]) + O=[C]c1cccc(F)n1 | 105.4 |
| C-C | N[C]=O + Fc1ccc[c]n1 | 100.8 |
| C-F | NC(=O)c1ccc[c]n1 + fluorine atom ([F]) | 126.6 |
| N-H | [NH]C(=O)c1cccc(F)n1 + hydrogen atom ([H]) | 116.8 |
| C-H | NC(=O)c1[c]ccc(F)n1 + hydrogen atom ([H]) | 117.0 |
| C-H | NC(=O)c1c[c]cc(F)n1 + hydrogen atom ([H]) | 113.1 |
| C-H | NC(=O)c1cc[c]c(F)n1 + hydrogen atom ([H]) | 115.7 |

NC(=O)c1cccc(S)n1

| bond | radicals formed | enthalpy of homolysis (kcal/mol) |
| --- | --- | --- |
| C-N | amino radical ([NH2]) + O=[C]c1cccc(S)n1 | 104.6 |
| C-C | N[C]=O + Sc1ccc[c]n1 | 99.9 |
| C-S | NC(=O)c1ccc[c]n1 + sulfanyl radical ([SH]) | 85.1 |
| N-H | [NH]C(=O)c1cccc(S)n1 + hydrogen atom ([H]) | 116.3 |
| C-H | NC(=O)c1[c]ccc(S)n1 + hydrogen atom ([H]) | 116.4 |
| C-H | NC(=O)c1c[c]cc(S)n1 + hydrogen atom ([H]) | 112.5 |
| C-H | NC(=O)c1cc[c]c(S)n1 + hydrogen atom ([H]) | 114.0 |
| S-H | NC(=O)c1cccc([S])n1 + hydrogen atom ([H]) | 85.5 |

NCc1cccc(-c2ccccc2)n1

| bond | radicals formed | enthalpy of homolysis (kcal/mol) |
| --- | --- | --- |
| C-N | amino radical ([NH2]) + [CH2]c1cccc(-c2ccccc2)n1 | 75.1 |
| C-C | [CH2]N + [c]1cccc(-c2ccccc2)n1 | 92.0 |
| C-C | NCc1ccc[c]n1 + phenyl radical ([c]1ccccc1) | 114.0 |
| N-H | [NH]Cc1cccc(-c2ccccc2)n1 + hydrogen atom ([H]) | 99.7 |
| C-H | N[CH]c1cccc(-c2ccccc2)n1 + hydrogen atom ([H]) | 76.8 |
| C-H | NCc1[c]ccc(-c2ccccc2)n1 + hydrogen atom ([H]) | 113.3 |
| C-H | NCc1c[c]cc(-c2ccccc2)n1 + hydrogen atom ([H]) | 111.8 |
| C-H | NCc1cc[c]c(-c2ccccc2)n1 + hydrogen atom ([H]) | 112.2 |
| C-H | NCc1cccc(-c2[c]cccc2)n1 + hydrogen atom ([H]) | 111.5 |
| C-H | NCc1cccc(-c2c[c]ccc2)n1 + hydrogen atom ([H]) | 112.6 |
| C-H | NCc1cccc(-c2cc[c]cc2)n1 + hydrogen atom ([H]) | 112.9 |

NCc1cccc(C(=O)O)n1

| bond | radicals formed | enthalpy of homolysis (kcal/mol) |
| --- | --- | --- |
| C-N | amino radical ([NH2]) + [CH2]c1cccc(C(=O)O)n1 | 75.1 |
| C-C | [CH2]N + O=C(O)c1ccc[c]n1 | 94.3 |
| C-C | NCc1ccc[c]n1 + O=[C]O | 102.6 |
| C-O | NCc1cccc([C]=O)n1 + hydroxyl radical ([OH]) | 112.8 |
| N-H | [NH]Cc1cccc(C(=O)O)n1 + hydrogen atom ([H]) | 99.8 |
| C-H | N[CH]c1cccc(C(=O)O)n1 + hydrogen atom ([H]) | 79.9 |
| C-H | NCc1[c]ccc(C(=O)O)n1 + hydrogen atom ([H]) | 114.4 |
| C-H | NCc1c[c]cc(C(=O)O)n1 + hydrogen atom ([H]) | 112.4 |
| C-H | NCc1cc[c]c(C(=O)O)n1 + hydrogen atom ([H]) | 116.0 |
| O-H | NCc1cccc(C([O])=O)n1 + hydrogen atom ([H]) | 112.5 |